Conformers (calculated, gas phase, atoms numbered as in the SMILES, hydrogens last, ±0.1 kcal/mol)

C[S@@](=O)/N=C\C=C\[N+](=O)[O-]

conformer	shape	relative energy (kcal/mol)
1	C1-S2-N4-C5 -129°; N4-C5-C6-C7 -179°; C6-C7-N8-O9 1°	0.00
2	C1-S2-N4-C5 114°; N4-C5-C6-C7 -174°; C6-C7-N8-O9 -178°	4.88
3	C1-S2-N4-C5 107°; N4-C5-C6-C7 -172°; C6-C7-N8-O9 2°	4.92
4	C1-S2-N4-C5 175°; N4-C5-C6-C7 39°; C6-C7-N8-O9 -179°	5.09

C[S@@](=O)/N=C/C=C/c1ccc(Cl)cc1

conformer	shape	relative energy (kcal/mol)
1	C1-S2-N4-C5 -121°; N4-C5-C6-C7 -179°; C6-C7-C8-C9 2°	0.00
2	C1-S2-N4-C5 -121°; N4-C5-C6-C7 3°; C6-C7-C8-C9 0°	2.55

C[S@@](=O)/N=C/C=C\c1ccc([N+](=O)[O-])cc1

conformer	shape	relative energy (kcal/mol)
1	C1-S2-N4-C5 -122°; N4-C5-C6-C7 -173°; C6-C7-C8-C9 40°; C10-C11-N12-O13 0°	0.00
2	C1-S2-N4-C5 -124°; N4-C5-C6-C7 -174°; C6-C7-C8-C9 38°; C10-C11-N12-O13 178°	0.01
3	C1-S2-N4-C5 -121°; N4-C5-C6-C7 176°; C6-C7-C8-C9 -40°; C10-C11-N12-O13 179°	0.15

C[S@@](=O)/N=C\C=C/c1ccc([N+](=O)[O-])cc1

conformer	shape	relative energy (kcal/mol)
1	C1-S2-N4-C5 -130°; N4-C5-C6-C7 173°; C6-C7-C8-C9 141°; C10-C11-N12-O13 0°	0.00
2	C1-S2-N4-C5 -131°; N4-C5-C6-C7 -180°; C6-C7-C8-C9 -89°; C10-C11-N12-O13 179°	1.55

CS/C=C\C=N/NC(C)=O

conformer	shape	relative energy (kcal/mol)
1	C1-S2-C3-C4 166°; C3-C4-C5-N6 169°; C5-N6-N7-C8 -180°; N6-N7-C8-C9 -4°	0.00
2	C1-S2-C3-C4 174°; C3-C4-C5-N6 54°; C5-N6-N7-C8 179°; N6-N7-C8-C9 4°	1.68